Bonds broken and formed (computed, isolated molecules, 298.15 K, bond dissociation enthalpies in kcal/mol, ±0.6 kcal/mol):

C=CCC(C=O)C=CN(C)C + OO (hydrogen peroxide) -> O (water) + C=CCC(C=CN(C)C)C(=O)O: ΔH -87.7 kcal/mol
  broken: H-C in C=CCC(C=O)C=CN(C)C 89.7, O-O in OO (hydrogen peroxide) 50.1
  formed: H-O in O (water) 118.6, C-O in C=CCC(C=CN(C)C)C(=O)O 108.9

C=CCC(C=O)C=CS(C)=O + S (hydrogen sulfide) -> C=CCS + CS(=O)C=CCC=O: ΔH 5.2 kcal/mol
  broken: C-C in C=CCC(C=O)C=CS(C)=O 53.9, S-H in S (hydrogen sulfide) 90.9
  formed: C-S in C=CCS 60.4, C-H in CS(=O)C=CCC=O 79.2